Computed electron affinities of radicals (isolated molecules, 298.15 K, from a machine-learned potential, ±0.5 kcal/mol)

radical	anion	electron affinity (kcal/mol)
COC(=O)c1ccc([S])nc1	COC(=O)c1ccc([S-])nc1	69.7